Proton affinities, calculated (gas phase, 298.15 K, from a machine-learned potential, ±0.02 eV)

CS(=O)(=O)C1CC(C(F)(F)F)CO1:

| ion formed | atom | proton affinity (eV) |
| --- | --- | --- |
| CS(=O)(=[OH+])C1CC(C(F)(F)F)CO1 | O | 8.309 |
| CS(=O)(=O)C1CC(C(F)(F)F)C[OH+]1 | O | 8.069 |

COCOC(=O)CC(N)=O:

| ion formed | atom | proton affinity (eV) |
| --- | --- | --- |
| COCOC(=O)CC(N)=[OH+] | O | 9.366 |

O=C1OCC(C2CC2)C1F:

| ion formed | atom | proton affinity (eV) |
| --- | --- | --- |
| [OH+]=C1OCC(C2CC2)C1F | O | 8.488 |
| O=C1[OH+]CC(C2CC2)C1F | O | 7.677 |

COC(=O)C1CC(N(C)C)C(C(=O)CNC(C)=O)CN1:

| ion formed | atom | proton affinity (eV) |
| --- | --- | --- |
| COC(=O)C1CC([NH+](C)C)C(C(=O)CNC(C)=O)CN1 | N | 10.467 |
| COC(=O)C1CC(N(C)C)C(C(=O)CNC(C)=O)C[NH2+]1 | N | 10.263 |
| COC(=O)C1CC(N(C)C)C(C(=O)CNC(C)=[OH+])CN1 | O | 9.559 |
| COC(=[OH+])C1CC(N(C)C)C(C(=O)CNC(C)=O)CN1 | O | 9.175 |

COc1nnc2nnccc2c1SC1CC1NC(=O)c1nnco1:

| ion formed | atom | proton affinity (eV) |
| --- | --- | --- |
| COc1n[nH+]c2nnccc2c1SC1CC1NC(=O)c1nnco1 | N | 9.958 |
| COc1nnc2n[nH+]ccc2c1SC1CC1NC(=O)c1nnco1 | N | 9.943 |
| COc1nnc2[nH+]nccc2c1SC1CC1NC(=O)c1nnco1 | N | 9.860 |
| COc1[nH+]nc2nnccc2c1SC1CC1NC(=O)c1nnco1 | N | 9.653 |
| COc1nnc2nnccc2c1SC1CC1NC(=O)c1[nH+]nco1 | N | 8.951 |
| COc1nnc2nnccc2c1SC1CC1NC(=[OH+])c1nnco1 | O | 8.917 |
| COc1nnc2nnccc2c1SC1CC1NC(=O)c1n[nH+]co1 | N | 8.685 |
| COc1nnc2nnccc2c1[SH+]C1CC1NC(=O)c1nnco1 | S | 8.326 |

CC(C)C(N)C(=O)NCC=O:

| ion formed | atom | proton affinity (eV) |
| --- | --- | --- |
| CC(C)C([NH3+])C(=O)NCC=O | N | 9.727 |
| CC(C)C(N)C(=[OH+])NCC=O | O | 9.633 |

NCc1cncc(Cc2ccccc2)c1:

| ion formed | atom | proton affinity (eV) |
| --- | --- | --- |
| NCc1c[nH+]cc(Cc2ccccc2)c1 | N | 10.133 |
| [NH3+]Cc1cncc(Cc2ccccc2)c1 | N | 9.508 |

COC1CC(C)C1C:

| ion formed | atom | proton affinity (eV) |
| --- | --- | --- |
| C[OH+]C1CC(C)C1C | O | 8.601 |